# Computed reaction enthalpies from bond strengths (isolated molecules, 298.15 K, bond dissociation enthalpies in kJ/mol, machine-learned potential, ±2 kJ/mol)

N#CCC=CCF + hydrogen chloride (Cl) -> N#CCCl + C=CCF
Broken: C-C in N#CCC=CCF 397.1, Cl-H in hydrogen chloride (Cl) 431.1
Formed: C-Cl in N#CCCl 297.3, C-H in C=CCF 467.2
ΔH = 828.2 - 764.5 = 63.7 kJ/mol

N#CCC=CCc1ccccc1 + chloromethane (CCl) -> ethylbenzene (CCc1ccccc1) + N#CCC=CCl
Broken: C-C in N#CCC=CCc1ccccc1 379.5, C-Cl in chloromethane (CCl) 349.7
Formed: C-C in ethylbenzene (CCc1ccccc1) 324.2, C-Cl in N#CCC=CCl 398.1
ΔH = 729.2 - 722.3 = 6.9 kJ/mol

N#CCC=C[N+](=O)[O-] + bromine (BrBr) -> O=[N+]([O-])C=CBr + N#CCBr
Broken: C-C in N#CCC=C[N+](=O)[O-] 397.8, Br-Br in bromine (BrBr) 192.5
Formed: C-Br in O=[N+]([O-])C=CBr 335.2, C-Br in N#CCBr 242.7
ΔH = 590.3 - 577.9 = 12.4 kJ/mol